Calculated positions (Å), relaxed positions (Å), forces (eV/Å, ±0.009) and work on the way back, half of force times distance (eV), a distorted molecule. Atoms in the order of the SMILES, hydrogens last

# CN(C)C1=CCC[C@H]1S(C)(=O)=O

atom x y z x0 y0 z0 Fx Fy Fz work
C1 -1.585 1.101 -1.932 -1.585 1.101 -1.932 -0.004 0.031 -0.031 0.000
N2 -0.751 1.173 -0.751 -0.751 1.173 -0.751 -0.072 -0.104 -0.121 0.000
C3 -0.975 2.374 0.042 -0.975 2.374 0.042 0.027 0.000 -0.024 0.000
C4 -0.613 -0.021 -0.065 -0.613 -0.021 -0.065 0.037 1.086 -0.776 0.000
C5 -1.038 -1.245 -0.438 -1.038 -1.245 -0.438 -0.557 -0.194 -1.363 0.000
C6 -0.536 -2.327 0.471 -0.536 -2.327 0.471 -2.059 -0.304 -2.059 0.000
C7 -0.276 -1.421 1.554 -0.007 -1.548 1.686 8.271 -3.844 5.141 1.696
C8 0.225 -0.114 1.191 0.225 -0.114 1.191 -1.377 1.911 -1.073 0.000
S9 1.963 0.276 0.889 1.963 0.276 0.889 0.325 -0.516 0.171 0.000
C10 2.323 -0.420 -0.693 2.323 -0.420 -0.693 -0.022 -0.002 -0.036 0.000
O11 2.072 1.705 0.779 2.072 1.705 0.779 -0.192 -0.113 0.040 0.000
O12 2.753 -0.416 1.869 2.753 -0.416 1.869 -0.031 0.082 -0.068 0.000
H13 -1.564 2.063 -2.436 -1.564 2.063 -2.436 -0.013 0.010 -0.016 0.000
H14 -2.626 0.849 -1.693 -2.626 0.849 -1.693 -0.003 0.001 -0.003 0.000
H15 -1.197 0.344 -2.612 -1.197 0.344 -2.612 -0.004 0.010 0.013 0.000
H16 -0.193 2.483 0.786 -0.193 2.483 0.786 -0.011 -0.003 0.003 0.000
H17 -1.957 2.369 0.529 -1.957 2.369 0.529 -0.009 -0.001 0.003 0.000
H18 -0.921 3.236 -0.619 -0.921 3.236 -0.619 -0.005 -0.007 0.004 0.000
H19 -1.631 -1.445 -1.318 -1.631 -1.445 -1.318 0.018 0.123 -0.099 0.000
H20 -1.317 -3.033 0.756 -1.317 -3.033 0.756 -0.044 -0.046 -0.171 0.000
H21 0.254 -2.916 -0.007 0.254 -2.916 -0.007 0.261 0.283 0.440 0.000
H22 0.890 -1.970 2.130 0.890 -1.970 2.130 -2.790 1.259 -1.076 0.000
H23 -0.775 -1.513 2.457 -0.775 -1.513 2.457 -1.777 0.230 1.141 0.000
H24 -0.029 0.633 1.946 -0.029 0.633 1.946 0.028 0.082 -0.060 0.000
H25 2.127 -1.489 -0.669 2.127 -1.489 -0.669 0.001 0.019 0.022 0.000
H26 3.384 -0.234 -0.848 3.384 -0.234 -0.848 -0.004 0.006 0.002 0.000
H27 1.724 0.084 -1.446 1.724 0.084 -1.446 0.004 0.001 -0.005 0.000

Sum of the work: 1.696 eV. Energy above the relaxed shape: 2.111 eV